**Computed geometry (isolated molecules, Å, at the energy minimum)**

33
C9H16N4O2S2
H 1.795 -1.454 -2.095
O -2.218 -0.834 -1.390
H 1.785 0.284 -2.433
N 2.641 1.040 -0.002
H 1.332 2.117 1.211
C 1.686 -0.466 -1.647
H -0.448 -2.786 -2.422
C -0.630 -1.947 -3.089
N -1.030 1.189 4.578
H 0.223 -1.747 -3.729
C 0.212 1.036 -0.262
H -1.518 -2.133 -3.689
H 0.326 1.820 -1.014
N -1.516 0.124 1.281
C -1.635 0.255 2.642
C 2.786 -0.269 -0.614
C 1.378 1.148 0.716
C 0.321 -0.322 -0.975
H 2.727 -1.085 0.123
N -0.876 1.189 3.294
C -1.122 1.257 0.453
S -2.115 0.024 5.064
C -2.413 -0.504 3.492
H 0.168 -1.121 -0.244
H 3.760 -0.328 -1.100
H 1.265 0.377 1.493
H -1.032 2.140 1.083
H 3.410 1.213 0.631
S -1.027 -0.511 -2.137
H -3.103 -1.291 3.242
O -1.038 0.619 -3.021
H -1.906 1.445 -0.279
H -2.190 -0.480 0.840
SMILES: CS(=O)(=O)[C@H]1CCNC[C@@H]1CNc1csnn1

22
C5H12N2O2S
C -0.108 0.067 0.387
N 0.288 1.285 -2.170
H -0.859 -0.318 -2.828
H 0.385 -1.238 -1.065
H 1.422 2.716 -1.166
C -1.108 -2.064 1.895
H -1.884 -1.424 2.304
H -1.402 -2.494 0.943
C 0.618 2.014 -0.951
C 1.000 1.102 0.217
H -1.019 0.556 0.748
C -0.709 0.262 -1.922
H 1.125 0.861 -2.553
O 1.361 -1.964 1.087
H 1.132 1.672 1.136
N -0.421 -0.667 -0.827
H -1.647 0.766 -1.679
O 0.630 -0.376 2.856
H 1.939 0.586 -0.002
H -0.259 2.605 -0.674
S 0.354 -1.108 1.654
H -0.838 -2.839 2.609
SMILES: CS(=O)(=O)[C@H]1CCNCN1

29
C8H15NO4S
C -0.608 -0.599 -1.302
O -1.872 1.451 3.175
H 1.519 -3.037 0.393
S 1.904 -1.678 -1.505
H -1.100 -1.182 -0.521
O 3.243 -1.406 -1.064
C 0.848 -0.367 -0.897
H 1.122 1.974 0.772
H 1.957 -3.943 -1.079
O 1.634 -1.845 -2.905
C 1.349 -3.137 -0.675
N -1.915 2.728 2.582
H 0.531 1.156 2.217
C -0.936 1.474 0.686
C 1.025 -0.175 0.610
H -2.433 0.540 -1.446
H -1.601 0.634 0.911
H -1.449 3.634 0.867
H 2.082 -0.252 0.861
H -1.158 1.069 -2.551
H -2.275 1.613 4.030
H -0.658 -1.180 -2.224
C -1.357 0.711 -1.543
H 0.504 -0.987 1.125
H 1.258 0.492 -1.437
C -1.456 2.689 1.394
H 0.301 -3.310 -0.902
O -0.952 1.775 -0.702
C 0.491 1.158 1.128
SMILES: CS(=O)(=O)[C@H]1CCO[C@H](/C=N\O)CC1

25
C6H9N5O3S2
O 1.927 1.276 0.044
S 0.634 -1.308 -3.935
C 0.946 0.288 0.115
H -0.214 2.991 -0.299
H -0.662 -1.843 1.331
C 0.008 2.466 0.627
H 1.741 2.188 1.897
H 1.212 -0.489 0.836
H -1.919 -1.676 2.591
N 0.051 -3.337 -2.569
N 0.215 -2.732 -4.711
C 0.415 -2.091 -2.438
O -2.273 1.138 2.254
H -0.525 2.952 1.441
N 0.587 -1.526 -1.157
S -1.077 0.389 2.009
H 2.054 3.254 0.502
N 0.823 -0.304 -1.220
N -0.057 -3.668 -3.878
H -1.147 0.836 -0.292
O -0.021 0.382 2.981
C 1.509 2.381 0.849
C -0.386 0.989 0.472
H -2.309 -1.278 0.895
C -1.532 -1.278 1.655
SMILES: CS(=O)(=O)[C@H]1CCO[C@@H]1/N=N/c1nnns1

41
C15H18N2O3S3
H -0.934 1.600 -6.455
H -3.963 -1.391 3.379
H 0.038 -3.752 1.022
C 2.982 1.850 -2.092
C 1.691 1.846 -2.681
C -2.960 -0.970 3.382
C 0.741 -2.422 2.576
C 0.947 -3.202 1.289
H 3.842 1.757 -2.744
H 0.856 0.047 1.352
S 0.396 1.578 -6.323
S -1.986 -2.103 2.438
C 0.273 -1.429 -0.067
H 0.473 -3.092 3.390
C 0.796 2.074 -0.441
H 0.620 -0.810 -0.892
H -0.628 -1.965 -0.376
N 3.189 1.960 -0.803
H -2.571 -0.926 4.395
C 0.568 1.958 -1.839
C -0.323 2.182 0.547
S -1.334 0.671 0.701
H 1.761 -3.914 1.402
C 2.098 2.071 -0.002
H -1.041 2.950 0.255
C -0.043 -0.534 1.132
H -0.337 -0.679 3.268
C 0.414 1.729 -4.570
C -0.708 1.947 -2.458
H -1.745 1.824 -4.316
N 1.609 1.732 -4.035
H -2.946 0.002 2.898
O -2.518 -2.139 1.103
O 1.318 -2.333 0.233
O -1.898 -3.319 3.198
H 2.309 2.169 1.056
H -1.608 2.008 -1.863
C -0.788 1.836 -3.816
C -0.335 -1.345 2.402
H 0.071 2.454 1.525
H 1.675 -1.918 2.830
SMILES: CS(=O)(=O)[C@H]1CCOC[C@H]1SCc1cncc2nc(S)ccc12

41
C15H18N2O3S3
C -2.113 -0.981 1.380
C -1.821 1.373 2.723
C 0.209 -1.591 1.695
N -3.198 -0.158 1.469
H 3.601 1.723 0.065
H -2.455 1.135 -2.475
H -5.245 1.268 1.593
C 1.830 0.500 -0.073
C 1.601 -0.458 -2.404
H 0.917 -0.599 -3.243
O 3.580 0.773 -1.715
H 0.241 -0.792 -0.754
H 2.031 -1.431 -2.162
C 2.722 0.490 -2.811
H 2.312 1.421 -3.207
S 2.711 -0.912 0.675
H 1.288 1.024 0.715
C -0.843 -0.667 1.914
H 0.701 -3.479 0.835
H -1.772 2.316 3.247
H 1.701 -0.514 2.827
H 3.345 0.024 -3.570
C -1.723 0.385 -2.184
S -4.398 2.081 2.235
H -2.129 -0.266 -1.415
O -0.790 1.861 -0.265
N -1.302 -3.079 0.526
O 0.126 2.174 -2.547
S -0.364 1.299 -1.518
C -0.733 0.562 2.622
C -0.086 -2.758 1.021
C 2.871 1.430 -0.685
H 2.089 -2.196 2.517
H 0.201 0.861 3.074
H -3.251 -2.446 0.294
H 2.374 2.325 -1.078
C -2.274 -2.208 0.698
H -1.395 -0.176 -3.055
C 1.629 -1.307 2.087
C -3.042 0.972 2.107
C 0.852 0.018 -1.157
SMILES: CS(=O)(=O)[C@H]1CCOC[C@@H]1SCc1cncc2nc(S)ccc12